Computed positions (Å), a molecule relaxed and distorted. Atoms in the order of the SMILES, hydrogens last

# CC(=O)NC=C=CCC(=O)O

1.092 eV higher:
20
positions
C -0.669 0.324 4.015
C -0.434 -0.759 2.994
O -0.193 -1.909 3.305
N -0.513 -0.357 1.687
C -0.344 -1.258 0.628
C -0.372 -0.939 -0.508
C -0.411 -0.553 -1.892
C 0.810 -0.162 -2.671
C 0.681 1.203 -3.293
O -0.299 1.899 -3.274
O 1.825 1.567 -3.906
H -0.872 1.296 3.572
H -1.510 0.031 4.639
H 0.210 0.395 4.651
H -0.717 0.603 1.476
H -0.188 -2.278 0.949
H -1.357 -0.533 -2.421
H 0.991 -0.865 -3.488
H 1.701 -0.178 -2.044
H 1.663 2.438 -4.291

Relaxed:
20
positions
C -0.669 0.324 4.015
C -0.434 -0.759 2.994
O -0.193 -1.909 3.305
N -0.513 -0.357 1.687
C -0.344 -1.258 0.628
C -0.376 -0.904 -0.634
C -0.411 -0.553 -1.892
C 0.810 -0.162 -2.671
C 0.681 1.203 -3.293
O -0.299 1.899 -3.274
O 1.825 1.567 -3.906
H -0.872 1.296 3.572
H -1.510 0.031 4.639
H 0.210 0.395 4.651
H -0.717 0.603 1.476
H -0.188 -2.278 0.949
H -1.357 -0.533 -2.421
H 0.991 -0.865 -3.488
H 1.701 -0.178 -2.044
H 1.663 2.438 -4.291